Computed conformers (isolated molecules, atoms numbered as in the SMILES, hydrogens last, ±0.1 kcal/mol)

ON[C@H](O)[C@H]([C@H](O)c1csc2ccccc12)n1cnc(Br)n1

conformer	shape	ΔE (kcal/mol)
1	H23-O1-N2-C3 -121°; O1-N2-C3-O4 -57°; N2-C3-O4-H26 55°; N2-C3-C5-C6 66°; C3-C5-C6-O7 -64°; hydrogen bond N2-H···O7 2.18 Å	0.00
2	H23-O1-N2-C3 -127°; O1-N2-C3-O4 -71°; N2-C3-O4-H26 -165°; N2-C3-C5-C6 -177°; C3-C5-C6-O7 -61°; hydrogen bond O4-H···O7 1.97 Å; hydrogen bond O7-H···N22 1.94 Å	1.53
3	H23-O1-N2-C3 -122°; O1-N2-C3-O4 -55°; N2-C3-O4-H26 58°; N2-C3-C5-C6 -176°; C3-C5-C6-O7 170°; hydrogen bond O7-H···N22 2.17 Å	1.83
4	H23-O1-N2-C3 -122°; O1-N2-C3-O4 -58°; N2-C3-O4-H26 55°; N2-C3-C5-C6 174°; C3-C5-C6-O7 174°	2.54
5	H23-O1-N2-C3 -110°; O1-N2-C3-O4 79°; N2-C3-O4-H26 158°; N2-C3-C5-C6 -54°; C3-C5-C6-O7 -51°	2.93

ON[C@H](O)[C@H]([C@@H](O)c1csc2ccccc12)n1cnc(Br)n1

conformer	shape	ΔE (kcal/mol)
1	H23-O1-N2-C3 -134°; O1-N2-C3-O4 -164°; N2-C3-O4-H26 -74°; N2-C3-C5-C6 178°; C3-C5-C6-O7 62°; hydrogen bond O4-H···N22 2.01 Å	0.00
2	H23-O1-N2-C3 46°; O1-N2-C3-O4 -57°; N2-C3-O4-H26 -75°; N2-C3-C5-C6 -177°; C3-C5-C6-O7 61°; hydrogen bond O1-H···O4 2.23 Å; hydrogen bond O4-H···N22 2.03 Å	0.14
3	H23-O1-N2-C3 135°; O1-N2-C3-O4 -67°; N2-C3-O4-H26 54°; N2-C3-C5-C6 49°; C3-C5-C6-O7 66°; hydrogen bond N2-H···N22 2.17 Å; hydrogen bond O7-H···O4 1.95 Å	0.22
4	H23-O1-N2-C3 101°; O1-N2-C3-O4 54°; N2-C3-O4-H26 -46°; N2-C3-C5-C6 -39°; C3-C5-C6-O7 80°; hydrogen bond O1-H···O7 1.97 Å; hydrogen bond O4-H···O1 2.24 Å	1.02
5	H23-O1-N2-C3 -123°; O1-N2-C3-O4 -60°; N2-C3-O4-H26 57°; N2-C3-C5-C6 169°; C3-C5-C6-O7 61°	2.41